Deprotonation enthalpies, calculated (isolated molecules, 298.15 K, ±2 kJ/mol)

**C#Cc1nc(CO)cs1**

ion formed,atom,deprotonation enthalpy (kJ/mol)
[C-]#Cc1nc(CO)cs1,C,1501.1
C#Cc1nc(C[O-])cs1,O,1527.7

**COCCC(=O)C(O)CCO**

ion formed,atom,deprotonation enthalpy (kJ/mol)
COC[CH-]C(=O)C(O)CCO,C,1436.3
COCCC(=O)[C-](O)CCO,C,1484.1
COCCC(=O)C([O-])CCO,O,1489.7